# Heats of reaction, calculated (isolated molecules, 298.15 K, machine-learned potential, ±3 kJ/mol)

{"reaction": "CC#CCC(=O)CO + C = CC#CCC(C)=O + CO", "type": "exchange of groups with methane", "delta_h_kj_per_mol": 28.2}
{"reaction": "CC#CCC(=O)CO + ClCl = O=C(CO)CC#CCCl + Cl", "type": "chlorination of a saturated carbon", "delta_h_kj_per_mol": -99.1}
{"reaction": "CC#CCC(=O)CO + CN = CC#CCC(CO)=NC + O", "type": "imine formation with methylamine", "delta_h_kj_per_mol": -4.7}
{"reaction": "CC#CCC(=O)CO = CC#CCC(=O)C=O + [H][H]", "type": "loss of hydrogen from the alcohol", "delta_h_kj_per_mol": 103.8}
{"reaction": "CC(=O)C(N)C(=O)NCCl + O = CC(O)(O)C(N)C(=O)NCCl", "type": "hydration of the carbonyl group", "delta_h_kj_per_mol": -34.1}
{"reaction": "CC(=O)C(N)C(=O)NCCl + NO = CC(=NO)C(N)C(=O)NCCl + O", "type": "oxime formation", "delta_h_kj_per_mol": -36.0}
{"reaction": "CC(=O)C(N)C(=O)NCCl + ClCl = CC(=O)C(N)C(=O)NC(Cl)Cl + Cl", "type": "chlorination of a saturated carbon", "delta_h_kj_per_mol": -107.1}
{"reaction": "CC(=O)C(N)C(=O)NCCl + CO = COC(C)(O)C(N)C(=O)NCCl", "type": "addition of methanol to the carbonyl group", "delta_h_kj_per_mol": -41.0}
{"reaction": "C=CC(N=C=O)c1ccc(C)cc1 + BrBr = Cc1ccc(C(N=C=O)C(Br)CBr)cc1", "type": "addition of bromine to the C=C bond", "delta_h_kj_per_mol": -124.0}
{"reaction": "C=CC(N=C=O)c1ccc(C)cc1 + Br = Cc1ccc(C(N=C=O)C(C)Br)cc1", "type": "addition of hydrogen bromide to the C=C bond", "delta_h_kj_per_mol": -85.3}
{"reaction": "C=CC(N=C=O)c1ccc(C)cc1 + ClCl = C=CC(Cl)(N=C=O)c1ccc(C)cc1 + Cl", "type": "chlorination of a saturated carbon", "delta_h_kj_per_mol": -116.7}
{"reaction": "C=CC(N=C=O)c1ccc(C)cc1 + O[N+](=O)[O-] = C=CC(N=C=O)c1ccc(C)c([N+](=O)[O-])c1 + O", "type": "nitration of the aromatic ring with nitric acid", "delta_h_kj_per_mol": -116.8}
{"reaction": "CC(=O)C(=O)CCC(=O)N(C)C + NO = CC(=O)C(CCC(=O)N(C)C)=NO + O", "type": "oxime formation", "delta_h_kj_per_mol": -55.6}
{"reaction": "CC(=O)C(=O)CCC(=O)N(C)C + NO = CC(=NO)C(=O)CCC(=O)N(C)C + O", "type": "oxime formation", "delta_h_kj_per_mol": -53.1}
{"reaction": "CC(=O)C(=O)CCC(=O)N(C)C + ClCl = CN(C)C(=O)CCC(=O)C(=O)CCl + Cl", "type": "chlorination of a saturated carbon", "delta_h_kj_per_mol": -102.4}
{"reaction": "CC(=O)C(=O)CCC(=O)N(C)C + [H][H] = CC(=O)C(O)CCC(=O)N(C)C", "type": "hydrogenation of the C=O bond", "delta_h_kj_per_mol": -77.5}